# Computed geometry (isolated molecules, Å, at the energy minimum)

## CS[C@]1(F)O[C@@H](C=O)CC[C@@H]1O, C7H11FO3S

23
CS[C@]1(F)O[C@@H](C=O)CC[C@@H]1O
H 0.9564 -0.4960 -1.2011
F -2.1263 1.0439 0.5702
C 1.1090 0.3908 -0.5717
C 1.7752 -0.0160 0.7300
C -0.5143 -0.2574 1.6786
H -1.0657 0.0258 -2.6612
C -1.9813 -0.3083 -2.1810
O 3.1047 1.2736 -1.5383
H -2.2452 -0.7556 2.3995
S -1.6400 -1.2062 -0.6546
H 1.2375 -1.1454 2.5036
O -0.1508 1.0164 -0.3361
C 0.8376 -0.9228 1.5158
H -2.6283 0.5404 -1.9796
H 2.7161 -0.5140 0.5040
H -0.4069 0.6625 2.2653
H 2.0064 0.8854 1.3012
C 1.9187 1.3904 -1.3635
H 0.6968 -1.8704 0.9937
C -1.0628 0.2055 0.3292
H 1.3427 2.2339 -1.7808
O -1.3822 -1.1683 2.3098
H -2.4973 -1.0083 -2.8329

Rotational constants (GHz): 1.148, 0.672, 0.526

## CS[C@]1(N(C)C)[C@H]2Cc3ncnnc3[C@@](O)(F)[C@H]2[C@H]1C, C13H19FN4OS

39
CS[C@]1(N(C)C)[C@H]2Cc3ncnnc3[C@@](O)(F)[C@H]2[C@H]1C
H 2.7178 3.7293 -1.2280
C 0.8904 0.4279 -0.6454
H 1.4188 -0.5234 2.7199
C 3.0798 -0.3848 -1.2745
H 1.7013 -1.7607 -3.0222
C -2.7249 -0.4017 1.2721
O -1.8748 1.1822 2.8542
N -3.9018 -0.2346 1.8329
F -0.9442 -0.8571 2.6295
H 3.2541 2.2356 -0.4539
C -2.5404 -1.1693 0.1099
H -0.7560 1.8594 0.8755
H 3.3613 0.4303 -1.9543
H -5.6262 -2.0250 -0.2341
H 0.1558 -0.9557 -2.7402
C 0.9860 0.5565 0.9127
S 1.0446 2.0974 -1.4573
N -4.9627 -0.8344 1.2806
C -0.6439 0.1975 -0.5187
C -0.5586 0.7912 0.9114
C 1.2334 -0.8438 -2.6676
C -1.5249 0.2232 1.9479
H -1.2554 -1.6845 -1.4831
C 2.4089 2.9035 -0.5905
N 1.6422 -0.6156 -1.2863
C 1.5603 -0.6457 1.6494
H 2.6291 -0.7178 1.4606
H 3.5845 -1.2932 -1.6003
H 2.0914 3.3040 0.3691
C -1.1751 -1.2391 -0.4957
H -0.5359 -1.8782 0.1136
H 1.5357 -0.0176 -3.3219
H 3.4242 -0.1388 -0.2744
H -1.2445 0.7815 -1.2176
H -2.7539 0.9574 3.1902
H 1.5277 1.4386 1.2447
C -4.7502 -1.5546 0.1887
H 1.1100 -1.5875 1.3539
N -3.5840 -1.7524 -0.4507

Rotational constants (GHz): 0.592, 0.223, 0.201

## CS[C@]1(N(C)C)[C@H]2Cc3ncnnc3[C@@](O)(F)[C@@H]2[C@H]1C, C13H19FN4OS

39
CS[C@]1(N(C)C)[C@H]2Cc3ncnnc3[C@@](O)(F)[C@@H]2[C@H]1C
C 1.3504 -1.8884 -0.7773
H -1.0982 -1.3308 1.7079
C 1.5042 -2.6123 0.5596
H 2.0166 -4.6017 3.5948
N 2.3967 -3.5905 0.5533
N 1.0079 -2.9652 2.8339
C 0.8232 -2.2412 1.7386
S 0.4193 2.7122 0.4996
H 1.0899 3.0416 -1.8007
H -2.3312 3.0477 -0.3287
C 1.8656 -3.9828 2.7220
H -3.3129 1.0723 1.5375
H -1.5181 0.1287 -2.5869
H -0.4748 3.8260 -1.4702
C 0.3682 -0.1092 0.6971
H -0.5591 1.5257 -3.1100
H 3.2211 -2.0146 -1.0740
C -0.3433 1.1064 0.0019
C -2.2427 1.2685 1.4982
H 0.0365 -0.1099 -3.3774
H -2.0644 2.3014 1.8201
H 1.4028 0.2025 0.8571
H 0.0558 -0.6018 2.8316
F 0.9560 -2.8378 -1.7109
H -0.6870 -1.3438 -0.6937
H 1.2338 0.8763 -1.4649
H -1.7477 0.6046 2.1962
N 2.5939 -4.3033 1.6575
C 0.2830 -0.8461 -0.6286
O 2.5429 -1.3365 -1.1816
C 0.5091 3.5990 -1.0695
C -0.0592 -1.0175 1.8311
C -0.5087 0.5262 -2.6792
C 0.2171 0.4990 -1.3521
H -2.1561 1.9793 -1.7337
H 1.0265 4.5312 -0.8542
C -2.4833 2.0270 -0.7029
H -3.5495 1.8082 -0.6691
N -1.7843 1.0498 0.1273

Rotational constants (GHz): 0.588, 0.217, 0.192

## CS[C@]1(N(C)C)CC[C@H](Cl)C[C@H]1N(C)C, C11H23ClN2S

38
CS[C@]1(N(C)C)CC[C@H](Cl)C[C@H]1N(C)C
H -2.5605 -0.7508 -1.0703
H 2.2524 -0.8271 -2.3652
H -1.2701 0.9026 2.0468
H 0.5306 2.4748 -0.7291
H -0.4750 -2.6935 -0.0293
C -1.2365 0.4139 1.0724
H 2.5868 0.9352 -0.6195
S 0.7767 -1.2263 2.0148
H 1.1616 -0.7724 4.2921
H 3.0851 1.7581 0.8687
C 2.4693 0.9522 0.4697
C 0.3300 -0.7697 -0.5810
C -0.7442 -1.8740 -0.6961
H -0.7424 -2.2767 -1.7108
H 0.9072 0.7267 3.3709
C 0.2125 0.0249 0.7584
H -0.3274 2.7388 0.8099
H -1.9218 -1.5052 1.7992
H 1.3503 3.2140 0.6525
H -3.2108 -0.4327 1.2504
H 1.2879 -1.2918 -0.5189
Cl -3.2451 -2.8499 -0.3601
H -0.4720 1.3053 -3.1482
H -0.4859 -0.2869 3.8589
H -1.5779 1.1541 0.3487
N 1.0923 1.1802 0.8802
C -2.1961 -0.7711 1.0418
H -1.3547 -0.1905 -2.8282
H 0.8125 -1.4489 -3.1981
H 2.8268 0.0142 0.8877
N 0.4762 0.0985 -1.7573
H 1.4507 0.1514 -3.5974
C -0.7439 0.5980 -2.3649
C 0.5522 -0.2897 3.5321
C 0.6216 2.4571 0.3627
C 1.2845 -0.5478 -2.7787
C -2.1483 -1.4244 -0.3242
H -1.3545 1.1295 -1.6405

Rotational constants (GHz): 0.598, 0.412, 0.307